Conformers of CS/C(=C\CO)C1CC1 (calculated, isolated molecules, atoms numbered as in the SMILES, hydrogens last, machine-learned potential, ±0.4 kJ/mol)

conformer	shape	ΔE (kJ/mol)
1	C1-S2-C3-C4 -154°; C3-C4-C5-O6 132°; C4-C5-O6-H16 -59°; S2-C3-C7-C8 143°	0.00
2	C1-S2-C3-C4 146°; C3-C4-C5-O6 95°; C4-C5-O6-H16 -58°; S2-C3-C7-C8 164°	0.51
3	C1-S2-C3-C4 -146°; C3-C4-C5-O6 143°; C4-C5-O6-H16 176°; S2-C3-C7-C8 -164°	1.28
4	C1-S2-C3-C4 153°; C3-C4-C5-O6 -71°; C4-C5-O6-H16 62°; S2-C3-C7-C8 -142°	1.66
5	C1-S2-C3-C4 -153°; C3-C4-C5-O6 148°; C4-C5-O6-H16 177°; S2-C3-C7-C8 71°	3.61